**Calculated interaction energies (isolated molecules, molecules kept rigid in the shapes that they have in contact, zero with the same shapes far apart, from a machine-learned potential, ±0.1 kcal/mol)**

**N#C[C@@H](O)CO and CN, H···N**

| distance (Å) | interaction energy (kcal/mol) |
| --- | --- |
| 1.41 | -4.2 |
| 1.61 | -10.2 |
| 1.81 | -11.5 |
| 2.01 | -10.8 |
| 2.21 | -9.4 |
| 2.51 | -7.2 |
| 2.81 | -5.4 |
| 3.31 | -3.4 |
| 3.81 | -2.2 |
| 4.81 | -1.1 |
| 5.81 | -0.6 |
| 7.81 | -0.2 |

**O=C[SiH3] and OC=O, O···H**

| distance (Å) | interaction energy (kcal/mol) |
| --- | --- |
| 1.43 | -0.9 |
| 1.63 | -5.8 |
| 1.83 | -6.8 |
| 2.03 | -6.3 |
| 2.23 | -5.3 |
| 2.53 | -3.8 |
| 2.83 | -2.7 |
| 3.33 | -1.5 |
| 3.83 | -0.9 |
| 4.83 | -0.3 |
| 5.83 | -0.1 |
| 7.83 | 0.0 |

**BCCC and Br, B···Br**

| distance (Å) | interaction energy (kcal/mol) |
| --- | --- |
| 2.47 | -1.4 |
| 2.67 | -2.9 |
| 2.87 | -3.3 |
| 3.07 | -3.1 |
| 3.27 | -2.7 |
| 3.57 | -2.0 |
| 3.87 | -1.4 |
| 4.37 | -0.8 |
| 4.87 | -0.5 |
| 5.87 | -0.2 |
| 6.87 | -0.1 |
| 8.87 | 0.0 |

**C/N=C/F and C=C, C···C**

| distance (Å) | interaction energy (kcal/mol) |
| --- | --- |
| 3.04 | -0.7 |
| 3.24 | -1.7 |
| 3.44 | -1.9 |
| 3.64 | -1.8 |
| 3.84 | -1.6 |
| 4.14 | -1.2 |
| 4.44 | -0.9 |
| 4.94 | -0.5 |
| 5.44 | -0.3 |
| 6.44 | -0.1 |
| 7.44 | -0.1 |
| 9.44 | 0.0 |